Bond dissociation enthalpies, calculated (gas phase, 298.15 K, ±0.5 kcal/mol):

**NCC1CC(C=O)CCC1=O**

{"bond": "N-H", "radicals_formed": "[NH]CC1CC(C=O)CCC1=O + [H]", "bond_dissociation_enthalpy_kcal_per_mol": 100.1}
{"bond": "C-H", "radicals_formed": "NCC1[CH]C(C=O)CCC1=O + [H]", "bond_dissociation_enthalpy_kcal_per_mol": 99.3}
{"bond": "C-H", "radicals_formed": "NCC1CC(C=O)[CH]CC1=O + [H]", "bond_dissociation_enthalpy_kcal_per_mol": 98.9}
{"bond": "C-H", "radicals_formed": "N[CH]C1CC(C=O)CCC1=O + [H]", "bond_dissociation_enthalpy_kcal_per_mol": 94.0}
{"bond": "C-H", "radicals_formed": "NCC1CC(C=O)C[CH]C1=O + [H]", "bond_dissociation_enthalpy_kcal_per_mol": 91.3}
{"bond": "C-H", "radicals_formed": "NC[C]1CC(C=O)CCC1=O + [H]", "bond_dissociation_enthalpy_kcal_per_mol": 90.5}
{"bond": "C-H", "radicals_formed": "NCC1CC([C]=O)CCC1=O + [H]", "bond_dissociation_enthalpy_kcal_per_mol": 88.9}
{"bond": "C-H", "radicals_formed": "NCC1C[C](C=O)CCC1=O + [H]", "bond_dissociation_enthalpy_kcal_per_mol": 87.3}
{"bond": "C-N", "radicals_formed": "[NH2] + [CH2]C1CC(C=O)CCC1=O", "bond_dissociation_enthalpy_kcal_per_mol": 87.1}
{"bond": "C-C", "radicals_formed": "NCC1C[CH]CCC1=O + [CH]=O", "bond_dissociation_enthalpy_kcal_per_mol": 82.2}
{"bond": "C-C", "radicals_formed": "[CH2]N + O=CC1C[CH]C(=O)CC1", "bond_dissociation_enthalpy_kcal_per_mol": 75.5}

**NCC1CC(CO)CCC1=O**

{"bond": "O-H", "radicals_formed": "NCC1CC(C[O])CCC1=O + [H]", "bond_dissociation_enthalpy_kcal_per_mol": 104.9}
{"bond": "N-H", "radicals_formed": "[NH]CC1CC(CO)CCC1=O + [H]", "bond_dissociation_enthalpy_kcal_per_mol": 100.5}
{"bond": "C-H", "radicals_formed": "NCC1CC(CO)[CH]CC1=O + [H]", "bond_dissociation_enthalpy_kcal_per_mol": 99.2}
{"bond": "C-H", "radicals_formed": "NCC1[CH]C(CO)CCC1=O + [H]", "bond_dissociation_enthalpy_kcal_per_mol": 99.0}
{"bond": "C-H", "radicals_formed": "NCC1C[C](CO)CCC1=O + [H]", "bond_dissociation_enthalpy_kcal_per_mol": 98.1}
{"bond": "C-H", "radicals_formed": "NCC1CC([CH]O)CCC1=O + [H]", "bond_dissociation_enthalpy_kcal_per_mol": 95.7}
{"bond": "C-O", "radicals_formed": "[CH2]C1CCC(=O)C(CN)C1 + [OH]", "bond_dissociation_enthalpy_kcal_per_mol": 94.8}
{"bond": "C-H", "radicals_formed": "N[CH]C1CC(CO)CCC1=O + [H]", "bond_dissociation_enthalpy_kcal_per_mol": 92.5}
{"bond": "C-H", "radicals_formed": "NCC1CC(CO)C[CH]C1=O + [H]", "bond_dissociation_enthalpy_kcal_per_mol": 91.9}
{"bond": "C-H", "radicals_formed": "NC[C]1CC(CO)CCC1=O + [H]", "bond_dissociation_enthalpy_kcal_per_mol": 90.0}
{"bond": "C-N", "radicals_formed": "[NH2] + [CH2]C1CC(CO)CCC1=O", "bond_dissociation_enthalpy_kcal_per_mol": 87.8}
{"bond": "C-C", "radicals_formed": "NCC1C[CH]CCC1=O + [CH2]O", "bond_dissociation_enthalpy_kcal_per_mol": 86.1}
{"bond": "C-C", "radicals_formed": "[CH2]N + O=C1[CH]CC(CO)CC1", "bond_dissociation_enthalpy_kcal_per_mol": 75.3}